Conformers, calculated (isolated molecules, atoms numbered as in the SMILES, hydrogens last, machine-learned potential, ±0.4 kJ/mol)

N[C@@]1(Br)C[C@@H]2CS[C@H]2C[C@@H]1OCc1scc2c1SCS2

conformer	shape	energy above the lowest (kJ/mol)
1	H21-N1-C2-Br3 59°; C9-C10-O11-C12 117°; C10-O11-C12-C13 -69°; O11-C12-C13-S14 123°; N1 on C2 axial; Br3 on C2 equatorial; C6 on C5 equatorial; S7 on C8 equatorial; O11 on C10 axial	0.0
2	H21-N1-C2-Br3 59°; C9-C10-O11-C12 117°; C10-O11-C12-C13 -63°; O11-C12-C13-S14 -73°; N1 on C2 axial; Br3 on C2 equatorial; C6 on C5 equatorial; S7 on C8 equatorial; O11 on C10 axial	1.1
3	H21-N1-C2-Br3 58°; C9-C10-O11-C12 82°; C10-O11-C12-C13 66°; O11-C12-C13-S14 78°; N1 on C2 axial; Br3 on C2 equatorial; C6 on C5 equatorial; S7 on C8 equatorial; O11 on C10 axial	5.2
4	H21-N1-C2-Br3 58°; C9-C10-O11-C12 108°; C10-O11-C12-C13 -165°; O11-C12-C13-S14 -105°; N1 on C2 axial; Br3 on C2 equatorial; C6 on C5 equatorial; S7 on C8 equatorial; O11 on C10 axial	10.1
5	H21-N1-C2-Br3 58°; C9-C10-O11-C12 119°; C10-O11-C12-C13 178°; O11-C12-C13-S14 63°; N1 on C2 axial; Br3 on C2 equatorial; C6 on C5 equatorial; S7 on C8 equatorial; O11 on C10 axial	10.7

N[C@@]1(Br)C[C@@H]2CS[C@H]2C[C@H]1OCc1scc2c1SCS2

conformer	shape	energy above the lowest (kJ/mol)
1	H21-N1-C2-Br3 66°; C9-C10-O11-C12 -115°; C10-O11-C12-C13 62°; O11-C12-C13-S14 75°; N1 on C2 axial; Br3 on C2 equatorial; C6 on C5 equatorial; S7 on C8 equatorial; O11 on C10 equatorial	0.0
2	H21-N1-C2-Br3 -59°; C9-C10-O11-C12 -109°; C10-O11-C12-C13 66°; O11-C12-C13-S14 73°; N1 on C2 axial; Br3 on C2 equatorial; C6 on C5 equatorial; S7 on C8 equatorial; O11 on C10 equatorial	0.5
3	H21-N1-C2-Br3 66°; C9-C10-O11-C12 -83°; C10-O11-C12-C13 -66°; O11-C12-C13-S14 -80°; N1 on C2 axial; Br3 on C2 equatorial; C6 on C5 equatorial; S7 on C8 equatorial; O11 on C10 equatorial	2.9
4	H21-N1-C2-Br3 67°; C9-C10-O11-C12 -90°; C10-O11-C12-C13 -75°; O11-C12-C13-S14 -78°; N1 on C2 axial; Br3 on C2 equatorial; C6 on C5 equatorial; S7 on C8 equatorial; O11 on C10 equatorial	3.1
5	H21-N1-C2-Br3 -60°; C9-C10-O11-C12 -114°; C10-O11-C12-C13 -171°; O11-C12-C13-S14 48°; N1 on C2 axial; Br3 on C2 equatorial; C6 on C5 equatorial; S7 on C8 equatorial; O11 on C10 equatorial	9.0